Calculated conformers (isolated molecules, atoms numbered as in the SMILES, hydrogens last, machine-learned potential, ±0.1 kcal/mol):

C1CSCC[C@@H]2NCOC[C@H]3CC[C@@H]3[C@H]2C1

conformer: shape; relative energy (kcal/mol)
1: differs in other angles; 0.00
2: differs in other angles; 1.98
3: differs in other angles; 2.07
4: differs in other angles; 2.59
5: differs in other angles; 3.53

C1CSCCc2n[nH]nc2C1

1: differs in other angles; 0.00
2: differs in other angles; 0.02
3: differs in other angles; 2.66
4: differs in other angles; 2.83
5: differs in other angles; 4.45

C1CSCS[C@@H]2OOC[C@@H]2C1

1: differs in other angles; 0.00
2: differs in other angles; 3.50
3: differs in other angles; 5.19
4: differs in other angles; 5.77

C1CSCS[C@@H]2OOC[C@H]2C1

1: differs in other angles; 0.00
2: differs in other angles; 1.19
3: differs in other angles; 2.44
4: differs in other angles; 3.45
5: differs in other angles; 4.05

C1Cc2[nH]nnc2NCS1

1: differs in other angles; 0.00
2: differs in other angles; 3.15

C1Cc2n[nH]nc2[C@@H](N[C@@H]2CC[C@@H]3OCN[C@@H]32)C1

conformer: shape | relative energy (kcal/mol)
1: C7-C8-N9-C10 56°; C8-N9-C10-C11 -151°; hydrogen bond N16-H···N9 2.23 Å | 0.00
2: C7-C8-N9-C10 -76°; C8-N9-C10-C11 -83° | 0.95
3: C7-C8-N9-C10 -177°; C8-N9-C10-C11 -175° | 0.99
4: C7-C8-N9-C10 -144°; C8-N9-C10-C11 -172° | 1.73
5: C7-C8-N9-C10 -71°; C8-N9-C10-C11 -137°; hydrogen bond N16-H···N9 2.19 Å | 2.44